Electron affinities of radicals, computed (isolated molecules, 298.15 K, ±1.9 kJ/mol)

radical: anion | electron affinity (kJ/mol)
- COCCC[S]: COCCC[S-] | 199
- [NH]c1cc(C=O)n[nH]1: [NH-]c1cc(C=O)n[nH]1 | 207
- NC1=CC(C=O)=N[N]1: Nc1cc(C=O)n[n-]1 | 281